Conformers of COCN(C)c1cccc(C(=O)OCC(F)F)c1C=O (calculated, isolated molecules, atoms numbered as in the SMILES, hydrogens last, machine-learned potential, ±0.004 eV)

conformer,shape,relative energy (eV)
1,C1-O2-C3-N4 174°; O2-C3-N4-C5 -59°; C3-N4-C6-C7 -28°; C9-C10-C11-O12 -69°; C10-C11-O13-C14 178°,0.000
2,C1-O2-C3-N4 176°; O2-C3-N4-C5 -60°; C3-N4-C6-C7 -26°; C9-C10-C11-O12 70°; C10-C11-O13-C14 -178°,0.008
3,C1-O2-C3-N4 69°; O2-C3-N4-C5 61°; C3-N4-C6-C7 -110°; C9-C10-C11-O12 -68°; C10-C11-O13-C14 172°,0.051
4,C1-O2-C3-N4 -69°; O2-C3-N4-C5 -62°; C3-N4-C6-C7 108°; C9-C10-C11-O12 -60°; C10-C11-O13-C14 173°,0.053
5,C1-O2-C3-N4 -67°; O2-C3-N4-C5 -69°; C3-N4-C6-C7 56°; C9-C10-C11-O12 -61°; C10-C11-O13-C14 178°,0.091